Molecules in contact, computed (isolated molecules, best geometry found, against the relaxed molecules far apart, from a machine-learned potential, ±0.4 kJ/mol)

| pair | interaction energy (kJ/mol) |
| --- | --- |
| CO[C@@H]1N[C@@H]1Br with c1ccccc1 | -17 |
| C[S@@](=O)C=S with ClC(Cl)Cl | -31 |